Conformers (computed, gas phase, atoms numbered as in the SMILES, hydrogens last, from a machine-learned potential, ±0.1 kcal/mol)

c1cnc(/N=N/[C@H]2CCNC[C@H]3CCSC[C@H]3N2)nc1

| conformer | shape | ΔE (kcal/mol) |
| --- | --- | --- |
| 1 | N3-C4-N5-N6 -55°; N5-N6-C7-C8 -146°; C11 on C12 equatorial; N18 on C17 axial | 0.00 |
| 2 | N3-C4-N5-N6 -52°; N5-N6-C7-C8 -118° | 3.48 |
| 3 | N3-C4-N5-N6 53°; N5-N6-C7-C8 99°; C11 on C12 equatorial; N18 on C17 axial | 3.80 |
| 4 | N3-C4-N5-N6 -131°; N5-N6-C7-C8 -126°; hydrogen bond N18-H···N5 2.03 Å | 5.27 |

c1cnc(/N=N/[C@H]2CCNC[C@@H]3CCSC[C@H]3N2)nc1

| conformer | shape | ΔE (kcal/mol) |
| --- | --- | --- |
| 1 | N3-C4-N5-N6 52°; N5-N6-C7-C8 -123°; C11 on C12 equatorial; N18 on C17 equatorial; hydrogen bond N18-H···N5 2.04 Å | 0.00 |
| 2 | N3-C4-N5-N6 128°; N5-N6-C7-C8 -112°; C11 on C12 equatorial; N18 on C17 equatorial | 0.06 |
| 3 | N3-C4-N5-N6 54°; N5-N6-C7-C8 103°; C11 on C12 equatorial; N18 on C17 equatorial | 1.09 |
| 4 | N3-C4-N5-N6 127°; N5-N6-C7-C8 105°; C11 on C12 equatorial; N18 on C17 equatorial | 1.27 |
| 5 | N3-C4-N5-N6 53°; N5-N6-C7-C8 97°; C11 on C12 equatorial; N18 on C17 equatorial | 1.69 |

c1cnc(/N=N/[C@H]2CCNC[C@@H]3CCSC[C@@H]3N2)nc1

| conformer | shape | ΔE (kcal/mol) |
| --- | --- | --- |
| 1 | N3-C4-N5-N6 -50°; N5-N6-C7-C8 122°; C11 on C12 equatorial; N18 on C17 axial | 0.00 |
| 2 | N3-C4-N5-N6 -50°; N5-N6-C7-C8 119°; C11 on C12 equatorial; N18 on C17 axial | 0.00 |
| 3 | N3-C4-N5-N6 -128°; N5-N6-C7-C8 103°; C11 on C12 equatorial; N18 on C17 axial | 0.77 |
| 4 | N3-C4-N5-N6 -116°; N5-N6-C7-C8 112°; C11 on C12 equatorial; N18 on C17 axial | 0.88 |
| 5 | N3-C4-N5-N6 -125°; N5-N6-C7-C8 -13°; C11 on C12 equatorial; N18 on C17 axial | 1.79 |

c1cnc(N[C@H]2CNCN2CNc2ncsn2)cn1

| conformer | shape | ΔE (kcal/mol) |
| --- | --- | --- |
| 1 | N3-C4-N5-C6 -6°; C4-N5-C6-C7 155°; C9-N10-C11-N12 -67°; N10-C11-N12-C13 107°; C11-N12-C13-N14 173°; hydrogen bond N12-H···N3 2.29 Å | 0.00 |
| 2 | N3-C4-N5-C6 -7°; C4-N5-C6-C7 155°; C9-N10-C11-N12 -68°; N10-C11-N12-C13 111°; C11-N12-C13-N14 -11°; hydrogen bond N12-H···N3 2.29 Å | 0.82 |
| 3 | N3-C4-N5-C6 -23°; C4-N5-C6-C7 168°; C9-N10-C11-N12 155°; N10-C11-N12-C13 -69°; C11-N12-C13-N14 160°; hydrogen bond N12-H···N3 2.17 Å | 1.09 |
| 4 | N3-C4-N5-C6 -23°; C4-N5-C6-C7 160°; C9-N10-C11-N12 159°; N10-C11-N12-C13 -66°; C11-N12-C13-N14 156°; hydrogen bond N12-H···N3 2.19 Å | 1.10 |
| 5 | N3-C4-N5-C6 -18°; C4-N5-C6-C7 151°; C9-N10-C11-N12 168°; N10-C11-N12-C13 -63°; C11-N12-C13-N14 -35°; hydrogen bond N12-H···N3 2.12 Å | 1.26 |

c1cnc(N[C@H]2NC[C@H]3CCCC[C@@H]3O2)cn1

| conformer | shape | ΔE (kcal/mol) |
| --- | --- | --- |
| 1 | N3-C4-N5-C6 -159°; C4-N5-C6-N7 167°; N5 on C6 axial; C10 on C9 equatorial; C13 on C14 equatorial; C8 on C9 equatorial; O15 on C14 equatorial | 0.00 |
| 2 | N3-C4-N5-C6 154°; C4-N5-C6-N7 73°; N5 on C6 axial; C10 on C9 equatorial; C13 on C14 equatorial; C8 on C9 equatorial; O15 on C14 equatorial | 1.53 |
| 3 | N3-C4-N5-C6 10°; C4-N5-C6-N7 157°; N5 on C6 axial; C10 on C9 equatorial; C13 on C14 equatorial; C8 on C9 equatorial; O15 on C14 equatorial | 2.51 |
| 4 | N3-C4-N5-C6 4°; C4-N5-C6-N7 73° | 6.53 |

c1cnc(NCCC[C@H]2CCN[C@H]3CC[C@H]23)cn1

| conformer | shape | ΔE (kcal/mol) |
| --- | --- | --- |
| 1 | N3-C4-N5-C6 -158°; C4-N5-C6-C7 63°; N5-C6-C7-C8 60°; C6-C7-C8-C9 -179°; C7-C8-C9-C10 177°; C8 on C9 equatorial; C14 on C13 equatorial; C15 on C16 equatorial | 0.00 |
| 2 | N3-C4-N5-C6 156°; C4-N5-C6-C7 -61°; N5-C6-C7-C8 -54°; C6-C7-C8-C9 -60°; C7-C8-C9-C10 -178°; C8 on C9 equatorial; C14 on C13 equatorial; C15 on C16 equatorial | 0.14 |
| 3 | N3-C4-N5-C6 -13°; C4-N5-C6-C7 -94°; N5-C6-C7-C8 63°; C6-C7-C8-C9 176°; C7-C8-C9-C10 65°; C8 on C9 equatorial; C14 on C13 equatorial; C15 on C16 equatorial | 0.23 |
| 4 | N3-C4-N5-C6 13°; C4-N5-C6-C7 175°; N5-C6-C7-C8 174°; C6-C7-C8-C9 59°; C7-C8-C9-C10 59°; C8 on C9 equatorial; C14 on C13 equatorial; C15 on C16 equatorial | 0.49 |
| 5 | N3-C4-N5-C6 159°; C4-N5-C6-C7 -63°; N5-C6-C7-C8 -58°; C6-C7-C8-C9 178°; C7-C8-C9-C10 68°; C8 on C9 equatorial; C14 on C13 equatorial; C15 on C16 equatorial | 0.61 |